**Enthalpies of isomers, calculated (isolated molecules, 298.15 K, ±0.2 kcal/mol)**

C6H6F4O

isomer: relative enthalpy (kcal/mol)
O=C(/C=C/CF)CC(F)(F)F: 0.0
O=C(/C=C\CF)CC(F)(F)F: 0.6

C8H9NO

C=C[C@H]1CC[C@H](C#N)C1=O: 0.0
C=C[C@H]1CC[C@@H](C#N)C1=O: 0.6